Calculated positions (Å), relaxed molecules. Atoms in the order of the SMILES, hydrogens last

atom x y z
C1 -1.476 -2.247 0.953
C2 -1.347 -2.855 -0.224
C3 -0.309 -2.534 -1.261
N4 0.689 -1.583 -0.829
C5 0.586 -0.261 -1.114
O6 -0.286 0.201 -1.831
C7 1.676 0.617 -0.528
C8 1.103 1.961 -0.128
C9 0.136 1.846 1.028
C10 -0.708 3.056 1.322
O11 0.042 0.824 1.676
H12 -2.260 -2.539 1.635
H13 -0.825 -1.437 1.256
H14 -2.033 -3.648 -0.499
H15 0.191 -3.452 -1.574
H16 -0.787 -2.108 -2.142
H17 1.314 -1.850 -0.090
H18 2.146 0.132 0.327
H19 2.434 0.751 -1.301
H20 0.584 2.417 -0.972
H21 1.894 2.654 0.172
H22 -1.459 3.150 0.537
H23 -1.201 2.945 2.283
H24 -0.105 3.963 1.304

Bonds of each atom but hydrogen, with their lengths:
C1: C2 1.331, H12 1.079, H13 1.082
C2: C1 1.331, C3 1.502, H14 1.084
C3: C2 1.502, N4 1.445, H15 1.091, H16 1.089
N4: C3 1.445, C5 1.356, H17 1.004
C5: N4 1.356, O6 1.220, C7 1.517
O6: C5 1.220
C7: C5 1.517, C8 1.515, H18 1.090, H19 1.091
C8: C7 1.515, C9 1.512, H20 1.091, H21 1.094
C9: C8 1.512, C10 1.504, O11 1.214
C10: C9 1.504, H22 1.090, H23 1.086, H24 1.089
O11: C9 1.214

Double bonds: C1=C2, C5=O6, C9=O11

SMILES: C=CCNC(=O)CCC(C)=O

---

atom x y z
C1 -2.061 3.341 0.767
C2 -0.755 2.602 0.692
O3 0.030 2.760 -0.217
C4 -0.463 1.632 1.819
C5 0.755 0.779 1.524
C6 0.514 -0.117 0.333
O7 -0.575 -0.444 -0.058
S8 2.031 -0.683 -0.427
C9 1.326 -1.791 -1.626
O10 1.132 -3.074 -1.013
C11 0.607 -4.001 -1.829
F12 1.386 -4.243 -2.891
F13 0.473 -5.122 -1.147
F14 -0.590 -3.648 -2.306
H15 -2.876 2.632 0.613
H16 -2.198 3.782 1.754
H17 -2.099 4.111 0.002
H18 -0.312 2.212 2.732
H19 -1.344 1.010 1.983
H20 0.987 0.128 2.369
H21 1.632 1.396 1.330
H22 2.028 -1.876 -2.452
H23 0.370 -1.387 -1.954

Bonds of each atom but hydrogen, with their lengths:
C1: C2 1.502, H15 1.091, H16 1.090, H17 1.086
C2: C1 1.502, O3 1.211, C4 1.515
O3: C2 1.211
C4: C2 1.515, C5 1.516, H18 1.092, H19 1.091
C5: C4 1.516, C6 1.510, H20 1.092, H21 1.090
C6: C5 1.510, O7 1.202, S8 1.789
O7: C6 1.202
S8: C6 1.789, C9 1.778
C9: S8 1.778, O10 1.435, H22 1.087, H23 1.088
O10: C9 1.435, C11 1.342
C11: O10 1.342, F12 1.339, F13 1.319, F14 1.336
F12: C11 1.339
F13: C11 1.319
F14: C11 1.336

Double bonds: C2=O3, C6=O7

SMILES: CC(=O)CCC(=O)SCOC(F)(F)F